Computed conformers (isolated molecules, atoms numbered as in the SMILES, hydrogens last, machine-learned potential, ±0.4 kJ/mol):

Clc1ccc(-c2ccnc(-c3cccs3)n2)cc1

conformer: shape | relative energy (kJ/mol)
1: C4-C5-C6-C7 -170°; N9-C10-C11-C12 0° | 0.00
2: C4-C5-C6-C7 21°; N9-C10-C11-C12 -179° | 0.87

CC(=O)O[C@H](Cl)CCCO

1: C1-C2-O4-C5 177°; C2-O4-C5-Cl6 -84°; O4-C5-C7-C8 179°; C5-C7-C8-C9 52°; C7-C8-C9-O10 53° | 0.00
2: C1-C2-O4-C5 176°; C2-O4-C5-Cl6 -84°; O4-C5-C7-C8 -176°; C5-C7-C8-C9 178°; C7-C8-C9-O10 -61° | 0.90
3: C1-C2-O4-C5 176°; C2-O4-C5-Cl6 -82°; O4-C5-C7-C8 70°; C5-C7-C8-C9 -55°; C7-C8-C9-O10 -53° | 1.67
4: C1-C2-O4-C5 176°; C2-O4-C5-Cl6 -82°; O4-C5-C7-C8 58°; C5-C7-C8-C9 -177°; C7-C8-C9-O10 61° | 3.05
5: C1-C2-O4-C5 176°; C2-O4-C5-Cl6 -90°; O4-C5-C7-C8 -59°; C5-C7-C8-C9 -59°; C7-C8-C9-O10 -175° | 5.16

CC(=O)C/N=C/C=C/C(C)C

1: C1-C2-C4-N5 29°; C2-C4-N5-C6 127°; N5-C6-C7-C8 -180°; C7-C8-C9-C10 118° | 0.00
2: C1-C2-C4-N5 -30°; C2-C4-N5-C6 -126°; N5-C6-C7-C8 180°; C7-C8-C9-C10 2° | 0.74
3: C1-C2-C4-N5 -30°; C2-C4-N5-C6 -125°; N5-C6-C7-C8 -179°; C7-C8-C9-C10 0° | 0.78

CC(=O)C/N=C/C=C\C(C)C

1: C1-C2-C4-N5 30°; C2-C4-N5-C6 125°; N5-C6-C7-C8 179°; C7-C8-C9-C10 -114° | 0.00
2: C1-C2-C4-N5 31°; C2-C4-N5-C6 126°; N5-C6-C7-C8 180°; C7-C8-C9-C10 -123° | 0.01
3: C1-C2-C4-N5 154°; C2-C4-N5-C6 83°; N5-C6-C7-C8 180°; C7-C8-C9-C10 -116° | 5.81

CC(=O)C/N=C\C=C\C(C)C

1: C1-C2-C4-N5 -19°; C2-C4-N5-C6 -175°; N5-C6-C7-C8 180°; C7-C8-C9-C10 -121° | 0.00
2: C1-C2-C4-N5 -21°; C2-C4-N5-C6 -176°; N5-C6-C7-C8 179°; C7-C8-C9-C10 0° | 0.49
3: C1-C2-C4-N5 -64°; C2-C4-N5-C6 -80°; N5-C6-C7-C8 179°; C7-C8-C9-C10 -4° | 0.68
4: C1-C2-C4-N5 -66°; C2-C4-N5-C6 -83°; N5-C6-C7-C8 -177°; C7-C8-C9-C10 2° | 0.77
5: C1-C2-C4-N5 -57°; C2-C4-N5-C6 -83°; N5-C6-C7-C8 -178°; C7-C8-C9-C10 -118° | 0.90

CN([C@H]1CCCSCC1)[C@H]1NCCCCS1

1: C1-N2-C3-C4 -43°; C1-N2-C10-N11 78° | 0.00
2: C1-N2-C3-C4 -82°; C1-N2-C10-N11 163° | 3.18
3: C1-N2-C3-C4 -47°; C1-N2-C10-N11 -68° | 12.05
4: C1-N2-C3-C4 -79°; C1-N2-C10-N11 -52° | 13.65
5: C1-N2-C3-C4 56°; C1-N2-C10-N11 -55° | 18.66